Calculated conformers (isolated molecules, atoms numbered as in the SMILES, hydrogens last, ±0.4 kJ/mol)

O/N=C/c1cnnc(Br)c1:

| conformer | shape | energy above the lowest (kJ/mol) |
| --- | --- | --- |
| 1 | H11-O1-N2-C3 180°; N2-C3-C4-C5 -1° | 0.00 |
| 2 | H11-O1-N2-C3 -180°; N2-C3-C4-C5 180° | 0.03 |

CP(C)[C@H](CO)Cc1ccc(F)cc1:

| conformer | shape | energy above the lowest (kJ/mol) |
| --- | --- | --- |
| 1 | C1-P2-C4-C5 -177°; P2-C4-C5-O6 -67°; C4-C5-O6-H24 54°; P2-C4-C7-C8 -179°; C4-C7-C8-C9 87° | 0.00 |
| 2 | C1-P2-C4-C5 90°; P2-C4-C5-O6 61°; C4-C5-O6-H24 -53°; P2-C4-C7-C8 -167°; C4-C7-C8-C9 -108° | 5.09 |
| 3 | C1-P2-C4-C5 -154°; P2-C4-C5-O6 -61°; C4-C5-O6-H24 49°; P2-C4-C7-C8 -58°; C4-C7-C8-C9 105° | 6.64 |
| 4 | C1-P2-C4-C5 -175°; P2-C4-C5-O6 155°; C4-C5-O6-H24 64°; P2-C4-C7-C8 177°; C4-C7-C8-C9 -101° | 6.89 |
| 5 | C1-P2-C4-C5 92°; P2-C4-C5-O6 61°; C4-C5-O6-H24 -53°; P2-C4-C7-C8 -67°; C4-C7-C8-C9 -58° | 7.34 |

CSCC(=O)SCN(C)C:

| conformer | shape | energy above the lowest (kJ/mol) |
| --- | --- | --- |
| 1 | C1-S2-C3-C4 68°; S2-C3-C4-O5 -87°; C3-C4-S6-C7 -171°; C4-S6-C7-N8 96°; S6-C7-N8-C9 63° | 0.00 |
| 2 | C1-S2-C3-C4 -69°; S2-C3-C4-O5 85°; C3-C4-S6-C7 176°; C4-S6-C7-N8 -177°; S6-C7-N8-C9 -65° | 12.12 |
| 3 | C1-S2-C3-C4 69°; S2-C3-C4-O5 -86°; C3-C4-S6-C7 -177°; C4-S6-C7-N8 -175°; S6-C7-N8-C9 -64° | 12.18 |
| 4 | C1-S2-C3-C4 71°; S2-C3-C4-O5 -17°; C3-C4-S6-C7 178°; C4-S6-C7-N8 178°; S6-C7-N8-C9 65° | 17.54 |
| 5 | C1-S2-C3-C4 63°; S2-C3-C4-O5 14°; C3-C4-S6-C7 -177°; C4-S6-C7-N8 179°; S6-C7-N8-C9 -65° | 17.96 |

CC(C)[C@H]1C[C@H](C(=O)c2ncno2)CCC[C@@H](F)N1:

| conformer | shape | energy above the lowest (kJ/mol) |
| --- | --- | --- |
| 1 | C1-C2-C4-C5 52°; C5-C6-C7-O8 -19°; C6-C7-C9-N10 -13° | 0.00 |
| 2 | C1-C2-C4-C5 51°; C5-C6-C7-O8 -112°; C6-C7-C9-N10 14° | 0.33 |
| 3 | C1-C2-C4-C5 168°; C5-C6-C7-O8 -18°; C6-C7-C9-N10 -9° | 4.73 |
| 4 | C1-C2-C4-C5 176°; C5-C6-C7-O8 -20°; C6-C7-C9-N10 -12° | 4.97 |
| 5 | C1-C2-C4-C5 174°; C5-C6-C7-O8 -15°; C6-C7-C9-N10 -12° | 5.86 |

C#Cc1c[nH]c2cc(CN)ccc12:

| conformer | shape | energy above the lowest (kJ/mol) |
| --- | --- | --- |
| 1 | C7-C8-C9-N10 29°; C8-C9-N10-H20 68° | 0.00 |
| 2 | C7-C8-C9-N10 -100°; C8-C9-N10-H20 -59° | 0.80 |

COc1cc(CO)nc(SC)c1:

| conformer | shape | energy above the lowest (kJ/mol) |
| --- | --- | --- |
| 1 | C1-O2-C3-C4 179°; C4-C5-C6-O7 179°; C5-C6-O7-H19 2°; N8-C9-S10-C11 0°; hydrogen bond O7-H···N8 1.95 Å | 0.00 |
| 2 | C1-O2-C3-C4 0°; C4-C5-C6-O7 -180°; C5-C6-O7-H19 0°; N8-C9-S10-C11 0°; hydrogen bond O7-H···N8 1.96 Å | 1.35 |